Relaxed molecules: calculated positions (Å); atoms in no particular order

atom x y z
H1 1.711 -1.935 1.530
C2 2.221 3.334 -1.891
C3 1.515 2.312 -2.580
H4 1.802 2.083 -3.597
H5 -2.209 -3.969 1.316
C6 0.503 1.626 -2.026
C7 -1.698 -3.751 2.255
C8 -0.020 1.826 -0.634
H9 0.654 2.496 -0.103
H10 3.384 4.968 -0.827
H11 1.942 0.247 0.380
C12 -0.422 -1.963 1.383
C13 -1.417 -0.061 0.300
H14 -2.307 0.462 -0.028
H15 -0.642 0.121 -2.191
H16 -2.543 -1.708 1.086
H17 -2.326 -3.105 2.870
O18 -0.140 0.694 -2.780
C19 -0.171 0.515 0.094
H20 -0.993 2.319 -0.700
C21 0.961 -0.180 0.541
C22 0.842 -1.398 1.179
H23 -1.503 -4.677 2.784
C24 2.843 4.202 -1.323
O25 -0.432 -3.161 2.023
C26 -1.557 -1.296 0.940

SMILES: C#C/C=C(/O)Cc1ccc(OC)cc1


atom x y z
N1 0.437 0.208 0.691
C2 2.505 -1.994 -4.047
H3 -2.148 0.893 4.135
C4 0.894 -0.376 -0.494
H5 3.858 -0.748 -2.109
C6 -2.937 2.089 2.598
H7 -1.001 -1.077 -1.220
N8 2.947 -2.440 -5.021
C9 0.053 -1.002 -1.418
C10 -0.813 0.073 1.262
C11 0.594 -1.529 -2.581
H12 2.918 0.194 -0.041
C13 -2.241 0.880 3.050
H14 -2.809 -0.002 2.766
N15 -0.917 0.738 2.469
H16 1.150 0.628 1.262
C17 2.265 -0.290 -0.756
O18 -1.715 -0.584 0.790
H19 -0.054 -2.015 -3.297
C20 -3.476 3.101 2.229
C21 2.798 -0.816 -1.917
C22 1.962 -1.443 -2.842
H23 -3.965 3.982 1.895
H24 -0.310 1.532 2.596

SMILES: C#CCNC(=O)Nc1ccc(C#N)cc1